**Bond dissociation enthalpies, computed (gas phase, 298.15 K, some bonds left out, ±1.9 kJ/mol)**

**NC1CCN(C(=O)O)C1**

bond,radicals formed,bond dissociation enthalpy (kJ/mol)
C-O,NC1CCN([C]=O)C1 + [OH],455.8
O-H,NC1CCN(C([O])=O)C1 + [H],455.5
N-H,[NH]C1CCN(C(=O)O)C1 + [H],424.6
C-H,NC1[CH]CN(C(=O)O)C1 + [H],418.5
C-N,NC1CC[N]C1 + O=[C]O,403.6
C-H,NC1C[CH]N(C(=O)O)C1 + [H],389.6
C-H,NC1[CH]N(C(=O)O)CC1 + [H],388.6
C-H,N[C]1CCN(C(=O)O)C1 + [H],386.0
C-N,[NH2] + O=C(O)N1C[CH]CC1,360.7

**NC1CCN(C=O)C1**

bond,radicals formed,bond dissociation enthalpy (kJ/mol)
N-H,[NH]C1CCN(C=O)C1 + [H],423.5
C-H,NC1[CH]CN(C=O)C1 + [H],416.8
C-H,NC1CCN([C]=O)C1 + [H],393.0
C-H,N[C]1CCN(C=O)C1 + [H],386.9
C-N,NC1CC[N]C1 + [CH]=O,386.0
C-H,NC1C[CH]N(C=O)C1 + [H],385.3
C-H,NC1[CH]N(C=O)CC1 + [H],384.8
C-N,[NH2] + O=CN1C[CH]CC1,359.9

**NC1CCN(CO)C1**

bond,radicals formed,bond dissociation enthalpy (kJ/mol)
O-H,NC1CCN(C[O])C1 + [H],441.9
N-H,[NH]C1CCN(CO)C1 + [H],419.0
C-H,NC1[CH]CN(CO)C1 + [H],411.0
C-H,NC1CCN([CH]O)C1 + [H],394.9
C-H,N[C]1CCN(CO)C1 + [H],382.7
C-H,NC1C[CH]N(CO)C1 + [H],382.4
C-H,NC1[CH]N(CO)CC1 + [H],380.2
C-O,[CH2]N1CCC(N)C1 + [OH],377.1
C-N,[NH2] + OCN1C[CH]CC1,354.5
C-N,NC1CC[N]C1 + [CH2]O,330.9

**NCC1CCN(CN)C1**

bond,radicals formed,bond dissociation enthalpy (kJ/mol)
N-H,[NH]CN1CCC(CN)C1 + [H],421.7
N-H,[NH]CC1CCN(CN)C1 + [H],415.9
C-H,NCC1[CH]CN(CN)C1 + [H],409.9
C-H,NC[C]1CCN(CN)C1 + [H],404.3
C-H,N[CH]N1CCC(CN)C1 + [H],383.5
C-H,N[CH]C1CCN(CN)C1 + [H],382.1
C-H,NCC1C[CH]N(CN)C1 + [H],380.4
C-H,NCC1[CH]N(CN)CC1 + [H],375.9
C-N,[NH2] + [CH2]C1CCN(CN)C1,359.7
C-N,[CH2]N1CCC(CN)C1 + [NH2],336.9
C-C,[CH2]N + NCN1C[CH]CC1,335.0
C-N,NCC1CC[N]C1 + [CH2]N,310.0

**NCC1CCN(O)C1**

bond,radicals formed,bond dissociation enthalpy (kJ/mol)
N-H,[NH]CC1CCN(O)C1 + [H],414.7
C-H,NCC1[CH]CN(O)C1 + [H],410.7
C-H,NC[C]1CCN(O)C1 + [H],404.5
C-H,NCC1C[CH]N(O)C1 + [H],390.7
C-H,NCC1[CH]N(O)CC1 + [H],389.4
C-H,N[CH]C1CCN(O)C1 + [H],385.4
C-N,[NH2] + [CH2]C1CCN(O)C1,358.3
C-C,[CH2]N + ON1C[CH]CC1,335.9
O-H,NCC1CCN([O])C1 + [H],304.3
N-O,NCC1CC[N]C1 + [OH],250.9

**NCC1CCN(S)C1**

bond,radicals formed,bond dissociation enthalpy (kJ/mol)
N-H,[NH]CC1CCN(S)C1 + [H],415.3
C-H,NCC1[CH]CN(S)C1 + [H],410.3
C-H,NC[C]1CCN(S)C1 + [H],402.5
C-H,NCC1[CH]N(S)CC1 + [H],384.2
C-H,N[CH]C1CCN(S)C1 + [H],384.0
C-H,NCC1C[CH]N(S)C1 + [H],383.4
C-N,[NH2] + [CH2]C1CCN(S)C1,359.1
C-C,[CH2]N + SN1C[CH]CC1,334.8
S-H,NCC1CCN([S])C1 + [H],286.2
N-S,NCC1CC[N]C1 + [SH],250.8

**NCN1CCC(Br)C1**

bond,radicals formed,bond dissociation enthalpy (kJ/mol)
N-H,[NH]CN1CCC(Br)C1 + [H],421.7
C-H,NCN1C[CH]C(Br)C1 + [H],404.9
C-H,NCN1CC[C](Br)C1 + [H],403.8
C-H,N[CH]N1CCC(Br)C1 + [H],385.6
C-H,NCN1[CH]CC(Br)C1 + [H],378.6
C-N,[NH2] + [CH2]N1CCC(Br)C1,337.7
C-N,[CH2]N + BrC1CC[N]C1,306.1
C-Br,NCN1C[CH]CC1 + [Br],287.0

**NCN1CCC(CO)C1**

bond,radicals formed,bond dissociation enthalpy (kJ/mol)
O-H,NCN1CCC(C[O])C1 + [H],445.5
N-H,[NH]CN1CCC(CO)C1 + [H],424.5
C-H,NCN1CC[C](CO)C1 + [H],415.9
C-H,NCN1C[CH]C(CO)C1 + [H],411.2
C-O,[CH2]C1CCN(CN)C1 + [OH],405.6
C-H,NCN1CCC([CH]O)C1 + [H],391.3
C-H,N[CH]N1CCC(CO)C1 + [H],388.2
C-H,NCN1[CH]C(CO)CC1 + [H],387.2
C-H,NCN1[CH]CC(CO)C1 + [H],386.8
C-C,NCN1C[CH]CC1 + [CH2]O,363.0
C-N,[NH2] + [CH2]N1CCC(CO)C1,343.0
C-N,[CH2]N + OCC1CC[N]C1,319.7